**Calculated bonds broken and formed (isolated molecules, 298.15 K, bond dissociation enthalpies in kcal/mol, from a machine-learned potential, ±0.6 kcal/mol)**

O=[N+]([O-])C=C=CCc1ccccc1 + S → SC=C=CCc1ccccc1 + O=[NH+][O-]
Broken: C-N in O=[N+]([O-])C=C=CCc1ccccc1 49.1, S-H in S 90.9
Formed: C-S in SC=C=CCc1ccccc1 64.2, N-H in O=[NH+][O-] 70.4
ΔH = 140.0 - 134.6 = 5.4 kcal/mol